**Conformers, computed (gas phase, atoms numbered as in the SMILES, hydrogens last, from a machine-learned potential, ±0.4 kJ/mol)**

**O=C1CC[C@@H](O)C[C@@H]1Br**

| conformer | shape | ΔE (kJ/mol) |
| --- | --- | --- |
| 1 | C4-C5-O6-H15 -173° | 0.00 |
| 2 | C4-C5-O6-H15 59° | 1.85 |
| 3 | C4-C5-O6-H15 -64° | 2.96 |
| 4 | C4-C5-O6-H15 -69° | 13.76 |
| 5 | C4-C5-O6-H15 -54° | 14.37 |

**C=C[C@@H](Br)C[C@@H](C=C)C(C)(C)C**

| conformer | shape | ΔE (kJ/mol) |
| --- | --- | --- |
| 1 | C1-C2-C3-Br4 115°; C2-C3-C5-C6 65°; C3-C5-C6-C7 64°; C5-C6-C7-C8 -118°; C5-C6-C9-C10 63° | 0.00 |
| 2 | C1-C2-C3-Br4 115°; C2-C3-C5-C6 65°; C3-C5-C6-C7 66°; C5-C6-C7-C8 23°; C5-C6-C9-C10 -57° | 4.72 |
| 3 | C1-C2-C3-Br4 -113°; C2-C3-C5-C6 73°; C3-C5-C6-C7 69°; C5-C6-C7-C8 -115°; C5-C6-C9-C10 -175° | 5.08 |
| 4 | C1-C2-C3-Br4 -115°; C2-C3-C5-C6 75°; C3-C5-C6-C7 68°; C5-C6-C7-C8 20°; C5-C6-C9-C10 -54° | 9.57 |
| 5 | C1-C2-C3-Br4 115°; C2-C3-C5-C6 174°; C3-C5-C6-C7 134°; C5-C6-C7-C8 -120°; C5-C6-C9-C10 -68° | 10.56 |

**N[C@@H](NC(=O)N(C=O)c1nnc[nH]1)c1cnc(Cl)cc1C(=O)O**

| conformer | shape | ΔE (kJ/mol) |
| --- | --- | --- |
| 1 | H24-N1-C2-N3 -83°; N1-C2-N3-C4 -164°; C2-N3-C4-O5 -6°; N3-C4-N6-C7 177°; C4-N6-C7-O8 179°; hydrogen bond N3-H···N10 1.84 Å; hydrogen bond N13-H···O8 1.93 Å | 0.00 |
| 2 | H24-N1-C2-N3 -50°; N1-C2-N3-C4 -80°; C2-N3-C4-O5 0°; N3-C4-N6-C7 179°; C4-N6-C7-O8 -178°; hydrogen bond N3-H···N10 1.81 Å; hydrogen bond N13-H···O8 1.94 Å | 0.83 |
| 3 | H24-N1-C2-N3 -58°; N1-C2-N3-C4 -146°; C2-N3-C4-O5 7°; N3-C4-N6-C7 17°; C4-N6-C7-O8 -7°; hydrogen bond N1-H···O22 2.12 Å; hydrogen bond N3-H···O8 1.87 Å; hydrogen bond N3-H···O22 2.28 Å; hydrogen bond N13-H···O5 1.98 Å | 3.72 |
| 4 | H24-N1-C2-N3 69°; N1-C2-N3-C4 -81°; C2-N3-C4-O5 10°; N3-C4-N6-C7 -175°; C4-N6-C7-O8 -176°; hydrogen bond N3-H···N10 1.81 Å; hydrogen bond N13-H···O8 1.94 Å | 7.69 |
| 5 | H24-N1-C2-N3 70°; N1-C2-N3-C4 -161°; C2-N3-C4-O5 2°; N3-C4-N6-C7 -177°; C4-N6-C7-O8 180°; hydrogen bond N3-H···N10 1.83 Å; hydrogen bond N13-H···O8 1.93 Å | 7.79 |

**CN(/C=C\c1cccs1)CC(F)(F)F**

| conformer | shape | ΔE (kJ/mol) |
| --- | --- | --- |
| 1 | C1-N2-C3-C4 17°; C3-C4-C5-C6 48°; C1-N2-C10-C11 -84°; N2-C10-C11-F12 179° | 0.00 |
| 2 | C1-N2-C3-C4 161°; C3-C4-C5-C6 -21°; C1-N2-C10-C11 63°; N2-C10-C11-F12 -69° | 3.32 |
| 3 | C1-N2-C3-C4 -13°; C3-C4-C5-C6 -81°; C1-N2-C10-C11 -76°; N2-C10-C11-F12 179° | 5.51 |
| 4 | C1-N2-C3-C4 19°; C3-C4-C5-C6 51°; C1-N2-C10-C11 82°; N2-C10-C11-F12 62° | 5.94 |
| 5 | C1-N2-C3-C4 180°; C3-C4-C5-C6 108°; C1-N2-C10-C11 73°; N2-C10-C11-F12 -63° | 6.35 |

**CC#CCBCCl**

| conformer | shape | ΔE (kJ/mol) |
| --- | --- | --- |
| 1 | C3-C4-B5-C6 92°; C4-B5-C6-Cl7 -3° | 0.00 |
| 2 | C3-C4-B5-C6 91°; C4-B5-C6-Cl7 94° | 1.73 |
| 3 | C3-C4-B5-C6 92°; C4-B5-C6-Cl7 94° | 1.76 |
| 4 | C3-C4-B5-C6 -1°; C4-B5-C6-Cl7 -180° | 4.14 |
| 5 | C3-C4-B5-C6 180°; C4-B5-C6-Cl7 0° | 4.35 |

**CN[C@@]1(S)CCC[C@H](NC2CC2)CC1**

| conformer | shape | ΔE (kJ/mol) |
| --- | --- | --- |
| 1 | C1-N2-C3-S4 61°; N2-C3-S4-H19 -78°; C7-C8-N9-C10 72°; C8-N9-C10-C11 -171° | 0.00 |
| 2 | C1-N2-C3-S4 59°; N2-C3-S4-H19 170°; C7-C8-N9-C10 71°; C8-N9-C10-C11 -170° | 4.87 |
| 3 | C1-N2-C3-S4 -55°; N2-C3-S4-H19 -60°; C7-C8-N9-C10 167°; C8-N9-C10-C11 171° | 5.60 |
| 4 | C1-N2-C3-S4 -60°; N2-C3-S4-H19 -78°; C7-C8-N9-C10 171°; C8-N9-C10-C11 100° | 7.90 |
| 5 | C1-N2-C3-S4 55°; N2-C3-S4-H19 65°; C7-C8-N9-C10 77°; C8-N9-C10-C11 -169° | 8.69 |